**Computed isomers (isolated molecules, 298.15 K)**

**C5H7NO5 (±2 kJ/mol)**

{"isomer": "CC(=O)NC(C(=O)O)C(=O)O", "delta_h_relative_to_the_lowest_isomer_listed_kj_per_mol": 0}
{"isomer": "CC(=O)NOC(=O)CC(=O)O", "delta_h_relative_to_the_lowest_isomer_listed_kj_per_mol": 194}
{"isomer": "O=C1O[C@@H]([N+](=O)[O-])C[C@@H]1CO", "delta_h_relative_to_the_lowest_isomer_listed_kj_per_mol": 396}

**C13H24O2 (±1 kJ/mol)**

{"isomer": "CO[C@@H]1CCC[C@@H]2OC[C@H](C(C)(C)C)[C@H]21", "delta_h_relative_to_the_lowest_isomer_listed_kj_per_mol": 0}
{"isomer": "CO[C@@H]1CCC[C@@H]2OC[C@@H](C(C)(C)C)[C@@H]21", "delta_h_relative_to_the_lowest_isomer_listed_kj_per_mol": 3}
{"isomer": "CO[C@@H]1CCC[C@@H]2OC[C@H](C(C)(C)C)[C@@H]21", "delta_h_relative_to_the_lowest_isomer_listed_kj_per_mol": 11}
{"isomer": "CO[C@@H]1CCC[C@@H]2OC[C@@H](C(C)(C)C)[C@H]21", "delta_h_relative_to_the_lowest_isomer_listed_kj_per_mol": 13}

**C4H7BrO (±0.7 kJ/mol)**

{"isomer": "CO/C=C/CBr", "delta_h_relative_to_the_lowest_isomer_listed_kj_per_mol": 0}
{"isomer": "CO/C=C\\CBr", "delta_h_relative_to_the_lowest_isomer_listed_kj_per_mol": 6}

**C6H9ClO2 (±0.8 kJ/mol)**

{"isomer": "C[C@@H]1COC(=O)[C@H]1CCl", "delta_h_relative_to_the_lowest_isomer_listed_kj_per_mol": 0}
{"isomer": "C[C@@H]1COC(=O)[C@@H]1CCl", "delta_h_relative_to_the_lowest_isomer_listed_kj_per_mol": 0}